# Computed enthalpies of isomers (gas phase, 298.15 K)

## C10H16 (±0.2 kcal/mol)

| isomer | ΔH relative to the lowest isomer listed (kcal/mol) |
| --- | --- |
| C/C=C/C=C\C=C/C(C)C | 2.8 |
| C/C=C/C=C\C=C\C(C)C | 1.4 |
| C/C=C/C=C/C=C\C(C)C | 1.2 |
| C/C=C/C=C/C=C/C(C)C | 0.0 |

## C6H8N2O4 (±0.2 kcal/mol)

| isomer | ΔH relative to the lowest isomer listed (kcal/mol) |
| --- | --- |
| NC(=O)/C=N\OC(=O)C[C@@H]1CO1 | 2.2 |
| NC(=O)/C=N/OC(=O)C[C@@H]1CO1 | 0.0 |

## C13H15NO2 (±0.3 kcal/mol)

| isomer | ΔH relative to the lowest isomer listed (kcal/mol) |
| --- | --- |
| O=[N+]([O-])c1ccc(/C=C\CC2CCC2)cc1 | 2.1 |
| O=[N+]([O-])c1ccc(/C=C/CC2CCC2)cc1 | 0.0 |

## C6H11BO4 (±0.2 kcal/mol)

| isomer | ΔH relative to the lowest isomer listed (kcal/mol) |
| --- | --- |
| O=C[C@H]1C[C@H](B(O)OCO)C1 | 1.3 |
| O=C[C@H]1C[C@@H](B(O)OCO)C1 | 0.0 |

## C10H14O (±0.5 kcal/mol)

| isomer | ΔH relative to the lowest isomer listed (kcal/mol) |
| --- | --- |
| C=CC/C=C/[C@@H]1C[C@@H]1[C@@H]1CO1 | 80.9 |
| CC(=O)[C@@H]1C[C@H]1/C=C/C1CC1 | 54.3 |
| C=C(C)[C@@H]1C=C(CC(C)=O)C1 | 48.7 |
| C[C@@H]1CC[C@H](c2ccco2)C1 | 16.8 |
| CC(C)(C)c1cccc(O)c1 | 0.0 |

## C14H20O (±0.2 kcal/mol)

| isomer | ΔH relative to the lowest isomer listed (kcal/mol) |
| --- | --- |
| CO[C@@H]1CCC[C@H](Cc2ccccc2)C1 | 1.1 |
| CO[C@@H]1CCC[C@@H](Cc2ccccc2)C1 | 0.0 |

## C6H7NO (±0.4 kcal/mol)

| isomer | ΔH relative to the lowest isomer listed (kcal/mol) |
| --- | --- |
| C#CN1C[C@@H]1[C@@H]1CO1 | 58.6 |
| CC#CC1=NOCC1 | 28.7 |
| CC#C[C@@H]1CN1C=O | 17.6 |
| c1coc(N2CC2)c1 | 0.4 |
| C=C(CC#N)[C@@H]1CO1 | 0.0 |

## C9H16O2 (±0.2 kcal/mol)

| isomer | ΔH relative to the lowest isomer listed (kcal/mol) |
| --- | --- |
| C=C[C@@H](C)OC/C=C\COC | 1.7 |
| C=C[C@@H](C)OC/C=C/COC | 0.0 |